Calculated conformers of CN(C)[C@H]1N[C@H]2C[C@@H](F)C[C@@H](P(C)C)[C@]2(S)CO1 (isolated molecules, atoms numbered as in the SMILES, hydrogens last, ±0.1 kcal/mol)

conformer	shape	ΔE (kcal/mol)
1	C1-N2-C4-N5 170°; C10-C11-P12-C13 -74°; C11-C15-S16-H40 -150°; N2 on C4 equatorial; C7 on C6 equatorial; C11 on C15 equatorial; S16 on C15 axial; N5 on C6 equatorial; F9 on C8 equatorial; P12 on C11 equatorial; S16 on C15 axial; C17 on C15 equatorial	0.00
2	C1-N2-C4-N5 -175°; C10-C11-P12-C13 30°; C11-C15-S16-H40 46°; N2 on C4 equatorial; C7 on C6 equatorial; C11 on C15 equatorial; S16 on C15 axial; N5 on C6 equatorial; F9 on C8 equatorial; P12 on C11 equatorial; S16 on C15 axial; C17 on C15 equatorial	1.20
3	C1-N2-C4-N5 -64°; C10-C11-P12-C13 -145°; C11-C15-S16-H40 162°; N2 on C4 equatorial; C7 on C6 equatorial; C11 on C15 equatorial; S16 on C15 axial; N5 on C6 equatorial; F9 on C8 equatorial; P12 on C11 equatorial; S16 on C15 axial; C17 on C15 equatorial	1.41
4	C1-N2-C4-N5 62°; C10-C11-P12-C13 -146°; C11-C15-S16-H40 -155°; N2 on C4 equatorial; C7 on C6 equatorial; C11 on C15 equatorial; S16 on C15 axial; N5 on C6 equatorial; F9 on C8 equatorial; P12 on C11 equatorial; S16 on C15 axial; C17 on C15 equatorial	1.71